# Proton affinities, computed (gas phase, 298.15 K, machine-learned potential, ±2 kJ/mol)

## CC=CC(=O)CCC

| ion formed | atom | proton affinity (kJ/mol) |
| --- | --- | --- |
| CC=CC(=[OH+])CCC | O | 868.8 |

## COP(=O)(CC1CCC1)OC

| ion formed | atom | proton affinity (kJ/mol) |
| --- | --- | --- |
| COP(=[OH+])(CC1CCC1)OC | O | 905.3 |
| COP(=O)(CC1CCC1)[OH+]C | O | 795.9 |